Computed conformers (gas phase, atoms numbered as in the SMILES, hydrogens last, ±0.1 kcal/mol):

CS(=O)(=O)[C@@H](N)C(=O)OCC#N:

conformer,shape,relative energy (kcal/mol)
1,C1-S2-C5-N6 -75°; S2-C5-N6-H17 -40°; S2-C5-C7-O8 -96°; C5-C7-O9-C10 -170°; C7-O9-C10-C11 69°,0.00
2,C1-S2-C5-N6 165°; S2-C5-N6-H17 -53°; S2-C5-C7-O8 74°; C5-C7-O9-C10 175°; C7-O9-C10-C11 77°,0.22
3,C1-S2-C5-N6 165°; S2-C5-N6-H17 -52°; S2-C5-C7-O8 74°; C5-C7-O9-C10 174°; C7-O9-C10-C11 178°,0.40
4,C1-S2-C5-N6 154°; S2-C5-N6-H17 -42°; S2-C5-C7-O8 -107°; C5-C7-O9-C10 -176°; C7-O9-C10-C11 -81°,0.86
5,C1-S2-C5-N6 -57°; S2-C5-N6-H17 74°; S2-C5-C7-O8 -81°; C5-C7-O9-C10 -175°; C7-O9-C10-C11 -175°,1.03

CS(=O)(=O)[C@@H](N)C(=O)OCC(F)(F)F:

conformer,shape,relative energy (kcal/mol)
1,C1-S2-C5-N6 165°; S2-C5-N6-H19 68°; S2-C5-C7-O8 75°; C5-C7-O9-C10 177°; C7-O9-C10-C11 104°,0.00
2,C1-S2-C5-N6 -71°; S2-C5-N6-H19 82°; S2-C5-C7-O8 -93°; C5-C7-O9-C10 -174°; C7-O9-C10-C11 97°,0.13
3,C1-S2-C5-N6 154°; S2-C5-N6-H19 -42°; S2-C5-C7-O8 -108°; C5-C7-O9-C10 -177°; C7-O9-C10-C11 -110°,0.33
4,C1-S2-C5-N6 -58°; S2-C5-N6-H19 -48°; S2-C5-C7-O8 -82°; C5-C7-O9-C10 -177°; C7-O9-C10-C11 -103°,0.42
5,C1-S2-C5-N6 62°; S2-C5-N6-H19 -171°; S2-C5-C7-O8 -99°; C5-C7-O9-C10 -177°; C7-O9-C10-C11 -107°,1.53

CS(=O)(=O)[C@@H](N)C(=O)OCC1CC1:

conformer,shape,relative energy (kcal/mol)
1,C1-S2-C5-N6 168°; S2-C5-N6-H18 -50°; S2-C5-C7-O8 76°; C5-C7-O9-C10 172°; C7-O9-C10-C11 -91°,0.00
2,C1-S2-C5-N6 166°; S2-C5-N6-H18 -49°; S2-C5-C7-O8 74°; C5-C7-O9-C10 173°; C7-O9-C10-C11 -76°,0.10
3,C1-S2-C5-N6 165°; S2-C5-N6-H18 -50°; S2-C5-C7-O8 74°; C5-C7-O9-C10 174°; C7-O9-C10-C11 -177°,0.13
4,C1-S2-C5-N6 166°; S2-C5-N6-H18 -50°; S2-C5-C7-O8 74°; C5-C7-O9-C10 177°; C7-O9-C10-C11 96°,0.34
5,C1-S2-C5-N6 168°; S2-C5-N6-H18 -52°; S2-C5-C7-O8 76°; C5-C7-O9-C10 176°; C7-O9-C10-C11 -172°,1.09

CS(=O)(=O)[C@@H](N)C(=O)OCCO:

conformer,shape,relative energy (kcal/mol)
1,C1-S2-C5-N6 28°; S2-C5-N6-H17 112°; S2-C5-C7-O8 -122°; C5-C7-O9-C10 -169°; C7-O9-C10-C11 75°; hydrogen bond N6-H···O8 2.18 Å; hydrogen bond O12-H···O4 2.03 Å,0.00
2,C1-S2-C5-N6 76°; S2-C5-N6-H17 68°; S2-C5-C7-O8 -92°; C5-C7-O9-C10 -169°; C7-O9-C10-C11 118°; hydrogen bond O12-H···O3 1.98 Å,1.38
3,C1-S2-C5-N6 -60°; S2-C5-N6-H17 76°; S2-C5-C7-O8 -80°; C5-C7-O9-C10 -177°; C7-O9-C10-C11 -88°,1.50
4,C1-S2-C5-N6 154°; S2-C5-N6-H17 -41°; S2-C5-C7-O8 -106°; C5-C7-O9-C10 -173°; C7-O9-C10-C11 82°,2.04
5,C1-S2-C5-N6 -62°; S2-C5-N6-H17 -45°; S2-C5-C7-O8 -83°; C5-C7-O9-C10 -176°; C7-O9-C10-C11 -86°,2.87

CS(=O)(=O)[C@@H](N)C(=O)OCCc1ccccc1:

conformer,shape,relative energy (kcal/mol)
1,C1-S2-C5-N6 165°; S2-C5-N6-H22 -49°; S2-C5-C7-O8 75°; C5-C7-O9-C10 173°; C7-O9-C10-C11 -81°,0.00
2,C1-S2-C5-N6 167°; S2-C5-N6-H22 69°; S2-C5-C7-O8 73°; C5-C7-O9-C10 -174°; C7-O9-C10-C11 105°,0.22
3,C1-S2-C5-N6 166°; S2-C5-N6-H22 70°; S2-C5-C7-O8 74°; C5-C7-O9-C10 176°; C7-O9-C10-C11 83°,0.47
4,C1-S2-C5-N6 166°; S2-C5-N6-H22 -51°; S2-C5-C7-O8 71°; C5-C7-O9-C10 170°; C7-O9-C10-C11 -173°,0.60
5,C1-S2-C5-N6 -80°; S2-C5-N6-H22 76°; S2-C5-C7-O8 82°; C5-C7-O9-C10 173°; C7-O9-C10-C11 -173°,1.45

CS(=O)(=O)COC(=O)[C@@H](N)C#N:

conformer,shape,relative energy (kcal/mol)
1,C1-S2-C5-O6 -61°; S2-C5-O6-C7 -91°; C5-O6-C7-O8 -16°; O6-C7-C9-N10 -167°; C7-C9-N10-H19 -54°,0.00
2,C1-S2-C5-O6 -59°; S2-C5-O6-C7 -90°; C5-O6-C7-O8 -13°; O6-C7-C9-N10 174°; C7-C9-N10-H19 168°,0.44
3,C1-S2-C5-O6 68°; S2-C5-O6-C7 98°; C5-O6-C7-O8 10°; O6-C7-C9-N10 -174°; C7-C9-N10-H19 61°,0.63
4,C1-S2-C5-O6 -111°; S2-C5-O6-C7 74°; C5-O6-C7-O8 5°; O6-C7-C9-N10 175°; C7-C9-N10-H19 56°,0.89
5,C1-S2-C5-O6 -76°; S2-C5-O6-C7 95°; C5-O6-C7-O8 -3°; O6-C7-C9-N10 157°; C7-C9-N10-H19 51°,0.90